Relaxed molecules, calculated positions (Å). Atoms in the order of the SMILES, hydrogens last

# OC(O)CC(F)(F)F

Angles: O1–C2–O3 112°, O1–C2–C4 114°, O3–C2–C4 105°, C2–C4–C5 114°, C4–C5–F6 112°, C4–C5–F7 111°, C4–C5–F8 112°, F6–C5–F7 107°, F6–C5–F8 107°, F7–C5–F8 108°

atom  x (Å)  y (Å)  z (Å)
O1    0.53   -1.66  0.23
C2    -0.50  -0.81  -0.17
O3    -1.72  -1.16  0.43
C4    -0.28  0.64   0.21
C5    0.98   1.24   -0.35
F6    2.08   0.76   0.25
F7    0.99   2.57   -0.17
F8    1.11   1.01   -1.66
H9    0.68   -1.55  1.17
H10   -0.55  -0.93  -1.25
H11   -1.92  -2.07  0.19
H12   -1.12  1.23   -0.16
H13   -0.26  0.74   1.29

# Cc1ccc([C@H]2CC[C@@H]2c2ccncc2)cc1

Angles: C1–C2–C3 121°, C1–C2–C17 121°, C3–C2–C17 118°, C2–C3–C4 121°, C3–C4–C5 122°, C4–C5–C6 122°, C4–C5–C16 118°, C6–C5–C16 120°, C5–C6–C7 122°, C5–C6–C9 119°, C7–C6–C9 87°, C6–C7–C8 89°, C7–C8–C9 88°, C6–C9–C8 88°, C6–C9–C10 118°, C8–C9–C10 122°, C9–C10–C11 120°, C9–C10–C15 123°, C11–C10–C15 117°, C10–C11–C12 119°, C11–C12–N13 124°, C12–N13–C14 117°, N13–C14–C15 123°, C10–C15–C14 120°, C5–C16–C17 121°, C2–C17–C16 121°

atom  x (Å)  y (Å)  z (Å)
C1    4.96   0.32   -0.86
C2    3.46   0.34   -0.87
C3    2.72   -0.71  -1.43
C4    1.34   -0.67  -1.46
C5    0.63   0.41   -0.94
C6    -0.86  0.45   -0.95
C7    -1.68  0.09   -2.21
C8    -2.75  -0.53  -1.30
C9    -1.66  -0.68  -0.22
C10   -1.97  -0.50  1.24
C11   -0.93  -0.36  2.16
C12   -1.24  -0.19  3.50
N13   -2.48  -0.14  3.98
C14   -3.47  -0.27  3.10
C15   -3.26  -0.45  1.73
C16   1.36   1.46   -0.38
C17   2.75   1.42   -0.34
H18   5.35   0.80   0.04
H19   5.34   -0.70  -0.89
H20   5.36   0.85   -1.72
H21   3.25   -1.56  -1.84
H22   0.80   -1.51  -1.90
H23   -1.21  1.41   -0.56
H24   -1.96  0.91   -2.87
H25   -1.17  -0.67  -2.80
H26   -3.49  0.22   -1.01
H27   -3.27  -1.42  -1.63
H28   -1.13  -1.62  -0.37
H29   0.10   -0.39  1.84
H30   -0.44  -0.08  4.23
H31   -4.47  -0.24  3.49
H32   -4.11  -0.55  1.07
H33   0.84   2.31   0.04
H34   3.30   2.24   0.11